**Heats of reaction, computed (gas phase, 298.15 K, ±0.6 kcal/mol)**

reaction	type	heat of reaction (kcal/mol)
CCCC=CC(F)(F)F + Cl (hydrogen chloride) → CCCC(Cl)CC(F)(F)F	addition of hydrogen chloride to the C=C bond	-15.8
CCCC=CC(F)(F)F + C (methane) → CC (ethane) + CCC=CC(F)(F)F	exchange of groups with methane	2.6
CCCC=CC(F)(F)F + Cl (hydrogen chloride) → CCCCC(Cl)C(F)(F)F	addition of hydrogen chloride to the C=C bond	-12.7
CCCC=CC(F)(F)F + C (methane) → C=CC(F)(F)F + CCCC (butane)	exchange of groups with methane	5.9
CCCC=CC(F)(F)F + O (water) → CCCC(O)CC(F)(F)F	addition of water to the C=C bond	-12.6
CCCC=CC(F)(F)F + O (water) → CCCCC(O)C(F)(F)F	addition of water to the C=C bond	-10.4
CCCC=CC(F)(F)F + Br (hydrogen bromide) → CCCCC(Br)C(F)(F)F	addition of hydrogen bromide to the C=C bond	-14.5
CCCC=CC(F)(F)F + C=CC=C (1,3-butadiene) → CCCC1CC=CCC1C(F)(F)F	Diels-Alder reaction with 1,3-butadiene	-39.5